## Computed proton affinities of CS(=O)(=O)CC=CCO (gas phase, 298.15 K, ±0.02 eV)

ion formed: atom, proton affinity (eV)
CS(=O)(=O)CC=CC[OH2+]: O, 8.972
CS(=O)(=[OH+])CC=CCO: O, 8.945